**Deprotonation enthalpies (computed, gas phase, 298.15 K, ±0.02 eV)**

C=CC=C=CCCO

ion formed      atom  deprotonation enthalpy (eV)
C=CC=C=CCC[O-]  O     16.045

CC#CC=C=CB(O)O

ion formed         atom  deprotonation enthalpy (eV)
CC#CC=C=CB([O-])O  O     15.353

CC#CC=C=CC(=O)O

ion formed          atom  deprotonation enthalpy (eV)
CC#CC=C=CC(=O)[O-]  O     14.709

CC#CC=C=CC(C)=O

ion formed            atom  deprotonation enthalpy (eV)
[CH2-]C(=O)C=C=CC#CC  C     15.767